Vibrations (computed, gas phase, harmonic)

CC(C)(C)[C@H]1CCC(=O)[C@H](Br)C1, C10H17BrO

Harmonic vibrations (cm^-1): 20, 61, 81, 134, 168, 206, 222, 252, 260, 273, 302, 331, 344, 387, 403, 441, 464, 487, 500, 538, 672, 701, 769, 791, 835, 895, 943, 949, 953, 958, 966, 991, 1037, 1046, 1054, 1092, 1127, 1158, 1176, 1212, 1233, 1254, 1270, 1283, 1294, 1303, 1334, 1356, 1368, 1389, 1403, 1404, 1406, 1433, 1476, 1479, 1488, 1492, 1498, 1505, 1515, 1518, 1529, 1774, 3004, 3022, 3028, 3030, 3033, 3037, 3051, 3100, 3102, 3103, 3105, 3108, 3113, 3119, 3120, 3124, 3140
Zero-point energy: 159.5 kcal/mol
Entropy at 298.15 K (vibrations below 60 cm^-1 counted as 60): 475.3 J/(mol K)
Rotational constants (GHz): 1.018, 0.443, 0.364

CC(C)(C)[C@H]1CCC(=O)[C@@H](Br)C1, C10H17BrO

Harmonic vibrations (cm^-1): 22, 61, 101, 121, 173, 206, 220, 256, 264, 269, 280, 315, 343, 356, 388, 435, 447, 488, 525, 544, 693, 713, 769, 807, 846, 894, 940, 950, 950, 959, 981, 995, 1039, 1045, 1071, 1094, 1112, 1132, 1158, 1205, 1223, 1256, 1265, 1272, 1292, 1319, 1337, 1350, 1360, 1379, 1396, 1404, 1406, 1433, 1478, 1487, 1492, 1494, 1499, 1507, 1516, 1519, 1529, 1790, 2976, 3027, 3029, 3031, 3034, 3042, 3049, 3076, 3099, 3103, 3104, 3107, 3113, 3116, 3120, 3121, 3127
Zero-point energy: 159.3 kcal/mol
Entropy at 298.15 K (vibrations below 60 cm^-1 counted as 60): 476.4 J/(mol K)
Rotational constants (GHz): 1.161, 0.371, 0.307

CC(C)(C)[C@H]1CCC(=O)[C@@H](C(=O)O)C1, C11H18O3

Harmonic vibrations (cm^-1): 23, 37, 88, 108, 129, 170, 218, 256, 265, 267, 274, 298, 341, 344, 351, 386, 407, 443, 447, 486, 522, 580, 656, 698, 741, 780, 790, 862, 867, 874, 913, 947, 951, 959, 966, 999, 1003, 1041, 1048, 1076, 1098, 1116, 1137, 1168, 1212, 1250, 1259, 1271, 1277, 1284, 1301, 1316, 1337, 1356, 1382, 1395, 1400, 1406, 1408, 1434, 1473, 1478, 1488, 1492, 1496, 1499, 1510, 1516, 1519, 1529, 1744, 1828, 2977, 3027, 3029, 3030, 3033, 3036, 3042, 3047, 3099, 3103, 3104, 3108, 3114, 3118, 3119, 3122, 3138, 3442
Zero-point energy: 175.4 kcal/mol
Entropy at 298.15 K (vibrations below 60 cm^-1 counted as 60): 491.2 J/(mol K)
Rotational constants (GHz): 1.136, 0.439, 0.353

CC(C)(C)[C@H]1CCC(=O)[C@@H]([N+](=O)[O-])C1, C10H17NO3

Harmonic vibrations (cm^-1): 25, 43, 78, 95, 126, 173, 197, 229, 254, 266, 272, 283, 298, 342, 347, 384, 420, 443, 479, 512, 518, 559, 658, 707, 751, 778, 801, 870, 885, 920, 946, 951, 960, 960, 998, 1015, 1043, 1051, 1078, 1110, 1129, 1142, 1174, 1214, 1250, 1265, 1272, 1279, 1301, 1327, 1342, 1354, 1369, 1382, 1398, 1404, 1407, 1409, 1434, 1476, 1488, 1492, 1497, 1500, 1510, 1517, 1520, 1529, 1621, 1796, 2976, 3028, 3030, 3031, 3035, 3046, 3069, 3094, 3100, 3104, 3105, 3108, 3114, 3118, 3121, 3123, 3129
Zero-point energy: 167.2 kcal/mol
Entropy at 298.15 K (vibrations below 60 cm^-1 counted as 60): 494.8 J/(mol K)
Rotational constants (GHz): 1.201, 0.431, 0.365